**Geometry of CS(=O)(=O)C[C@@H](O)C=O, C4H8O4S (computed, isolated molecules, Å, at the energy minimum)**

Rotational constants (GHz): 3.113, 0.784, 0.732

17
CS(=O)(=O)C[C@@H](O)C=O
C 0.2917 1.9304 1.2064
S 0.3142 1.5969 -0.5230
O 1.6739 1.3807 -0.9270
O -0.4873 2.5844 -1.1833
C -0.5411 0.0421 -0.7110
C 0.2348 -1.1481 -0.1670
O 0.2360 -1.1551 1.2339
C -0.3725 -2.4281 -0.6920
O -0.7544 -3.2933 0.0572
H 0.8137 2.8777 1.3210
H -0.7398 2.0237 1.5336
H 0.8022 1.1300 1.7313
H -1.5217 0.1293 -0.2448
H -0.6639 -0.0258 -1.7942
H 1.2601 -1.0891 -0.5540
H -0.1014 -2.0226 1.4979
H -0.4448 -2.5331 -1.7851